Computed conformers of C#C/C=C(\c1cccs1)C1CC1 (gas phase, atoms numbered as in the SMILES, hydrogens last, ±0.004 eV)

conformer: shape | ΔE (eV)
1: C3-C4-C5-C6 177°; C3-C4-C10-C11 -102° | 0.000
2: C3-C4-C5-C6 18°; C3-C4-C10-C11 28° | 0.003